# Computed heats of reaction (gas phase, 298.15 K, ±0.6 kcal/mol)

reaction,type,reaction enthalpy (kcal/mol),ΔG (kcal/mol),log10 K
CC(=O)c1coc(O)c1 + CO (methanol) -> COC(C)(O)c1coc(O)c1,addition of methanol to the carbonyl group,-6.0,7.7,-5.6
CC(CF)C(C)(C)C + C (methane) -> CC(C)C (isobutane) + CC(C)CF,exchange of groups with methane,1.7,-0.4,0.3